Bond dissociation enthalpy by substituent, calculated (gas phase, 298.15 K, from a machine-learned potential, ±0.6 kcal/mol)

substituent	molecule	product	bond dissociation enthalpy (kcal/mol)
silyl	CC(=O)CC(=O)N(C)C[SiH3]	CC(=O)C[C]=O + C[N]C[SiH3]	89.7
tert-butyl	CC(=O)CC(=O)N(C)CC(C)(C)C	CC(=O)C[C]=O + C[N]CC(C)(C)C	91.6
methylsulfinyl	CC(=O)CC(=O)N(C)CS(C)=O	CC(=O)C[C]=O + C[N]CS(C)=O	91.9
carbamoyl	CC(=O)CC(=O)N(C)CC(N)=O	CC(=O)C[C]=O + C[N]CC(N)=O	92.1
trifluoromethyl	CC(=O)CC(=O)N(C)CC(F)(F)F	CC(=O)C[C]=O + C[N]CC(F)(F)F	92.1
methyl	CCN(C)C(=O)CC(C)=O	CC[N]C + CC(=O)C[C]=O	92.2
H	CC(=O)CC(=O)N(C)C	CC(=O)C[C]=O + C[N]C	92.2
cyano	CC(=O)CC(=O)N(C)CC#N	CC(=O)C[C]=O + C[N]CC#N	92.4
isopropyl	CC(=O)CC(=O)N(C)CC(C)C	CC(=O)C[C]=O + C[N]CC(C)C	92.4
hydroxymethyl	CC(=O)CC(=O)N(C)CCO	CC(=O)C[C]=O + C[N]CCO	92.5
ethyl	CCCN(C)C(=O)CC(C)=O	CCC[N]C + CC(=O)C[C]=O	92.5
cyclopropyl	CC(=O)CC(=O)N(C)CC1CC1	CC(=O)C[C]=O + C[N]CC1CC1	92.6
aminomethyl	CC(=O)CC(=O)N(C)CCN	CC(=O)C[C]=O + C[N]CCN	92.7
dimethylamino	CC(=O)CC(=O)N(C)CN(C)C	CC(=O)C[C]=O + C[N]CN(C)C	92.8
amino	CC(=O)CC(=O)N(C)CN	CC(=O)C[C]=O + C[N]CN	92.8
methylthio	CSCN(C)C(=O)CC(C)=O	C[N]CSC + CC(=O)C[C]=O	93.0
carboxy	CC(=O)CC(=O)N(C)CC(=O)O	CC(=O)C[C]=O + C[N]CC(=O)O	93.1
ethynyl	C#CCN(C)C(=O)CC(C)=O	C#CC[N]C + CC(=O)C[C]=O	93.3
mercapto	CC(=O)CC(=O)N(C)CS	CC(=O)C[C]=O + C[N]CS	93.3
fluoro	CC(=O)CC(=O)N(C)CF	CC(=O)C[C]=O + C[N]CF	93.5
phenyl	CC(=O)CC(=O)N(C)Cc1ccccc1	CC(=O)C[C]=O + C[N]Cc1ccccc1	93.6
formyl	CC(=O)CC(=O)N(C)CC=O	CC(=O)C[C]=O + C[N]CC=O	93.7
methylsulfonyl	CC(=O)CC(=O)N(C)CS(C)(=O)=O	CC(=O)C[C]=O + C[N]CS(C)(=O)=O	93.7
acetoxy	CC(=O)CC(=O)N(C)COC(C)=O	CC(=O)C[C]=O + C[N]COC(C)=O	93.8
vinyl	C=CCN(C)C(=O)CC(C)=O	C=CC[N]C + CC(=O)C[C]=O	93.8
4-methylphenyl	CC(=O)CC(=O)N(C)Cc1ccc(C)cc1	CC(=O)C[C]=O + C[N]Cc1ccc(C)cc1	93.9
chloro	CC(=O)CC(=O)N(C)CCl	CC(=O)C[C]=O + C[N]CCl	93.9
methoxy	COCN(C)C(=O)CC(C)=O	C[N]COC + CC(=O)C[C]=O	94.0
benzyl	CC(=O)CC(=O)N(C)CCc1ccccc1	CC(=O)C[C]=O + C[N]CCc1ccccc1	94.1
bromo	CC(=O)CC(=O)N(C)CBr	CC(=O)C[C]=O + C[N]CBr	94.2
acetyl	CC(=O)CC(=O)N(C)CC(C)=O	CC(=O)C[C]=O + C[N]CC(C)=O	94.5
hydroxy	CC(=O)CC(=O)N(C)CO	CC(=O)C[C]=O + C[N]CO	95.2
acetamido	CC(=O)CC(=O)N(C)CNC(C)=O	CC(=O)C[C]=O + C[N]CNC(C)=O	95.4
methoxycarbonyl	COC(=O)CN(C)C(=O)CC(C)=O	C[N]CC(=O)OC + CC(=O)C[C]=O	96.0
nitro	CC(=O)CC(=O)N(C)C[N+](=O)[O-]	CC(=O)C[C]=O + C[N]C[N+](=O)[O-]	96.0

substituent	molecule	product	bond dissociation enthalpy (kcal/mol)
trifluoromethoxy	OCC(O)COC(F)(F)F	[OH] + [CH2]C(O)COC(F)(F)F	95.6
cyanomethyl	N#CCCC(O)CO	[CH2]C(O)CCC#N + [OH]	95.8
propargyl	C#CCCC(O)CO	C#CCCC([CH2])O + [OH]	96.0
hydroxy	glycerol, OCC(O)CO	[OH] + [CH2]C(O)CO	96.2
methyl	CCC(O)CO	[CH2]C(O)CC + [OH]	96.2
chloro	OCC(O)CCl	[OH] + [CH2]C(O)CCl	96.2
fluoromethyl	OCC(O)CCF	[OH] + [CH2]C(O)CCF	96.3
silyl	OCC(O)C[SiH3]	[OH] + [CH2]C(O)C[SiH3]	96.3
ethynyl	C#CCC(O)CO	C#CCC([CH2])O + [OH]	96.4
4-cyanophenyl	N#Cc1ccc(CC(O)CO)cc1	[CH2]C(O)Cc1ccc(C#N)cc1 + [OH]	96.4
methoxy	COCC(O)CO	[CH2]C(O)COC + [OH]	96.4
4-(trifluoromethyl)phenyl	OCC(O)Cc1ccc(C(F)(F)F)cc1	[OH] + [CH2]C(O)Cc1ccc(C(F)(F)F)cc1	96.5
4-pyridyl	OCC(O)Cc1ccncc1	[OH] + [CH2]C(O)Cc1ccncc1	96.5
4-fluorophenyl	OCC(O)Cc1ccc(F)cc1	[OH] + [CH2]C(O)Cc1ccc(F)cc1	96.5
mercapto	OCC(O)CS	[OH] + [CH2]C(O)CS	96.5
4-nitrophenyl	O=[N+]([O-])c1ccc(CC(O)CO)cc1	[CH2]C(O)Cc1ccc([N+](=O)[O-])cc1 + [OH]	96.6
trimethylsilyl	C[Si](C)(C)CC(O)CO	[CH2]C(O)C[Si](C)(C)C + [OH]	96.6
4-aminophenyl	Nc1ccc(CC(O)CO)cc1	[CH2]C(O)Cc1ccc(N)cc1 + [OH]	96.6
vinyl	C=CCC(O)CO	[CH2]C(O)CC=C + [OH]	96.6
isopropenyl	C=C(C)CC(O)CO	[CH2]C(O)CC(=C)C + [OH]	96.6
4-methoxyphenyl	COc1ccc(CC(O)CO)cc1	[CH2]C(O)Cc1ccc(OC)cc1 + [OH]	96.6
4-methylphenyl	Cc1ccc(CC(O)CO)cc1	[CH2]C(O)Cc1ccc(C)cc1 + [OH]	96.6
cyclopropyl	OCC(O)CC1CC1	[OH] + [CH2]C(O)CC1CC1	96.6
carboxy	O=C(O)CC(O)CO	[CH2]C(O)CC(=O)O + [OH]	96.7
cyano	N#CCC(O)CO	[CH2]C(O)CC#N + [OH]	96.7
propynyl	CC#CCC(O)CO	[CH2]C(O)CC#CC + [OH]	96.7
hydroxymethyl	OCCC(O)CO	[CH2]C(O)CCO + [OH]	96.9
allyl	C=CCCC(O)CO	[CH2]C(O)CCC=C + [OH]	96.9
dimethylphosphino	CP(C)CC(O)CO	[CH2]C(O)CP(C)C + [OH]	96.9
methoxymethyl	COCCC(O)CO	[CH2]C(O)CCOC + [OH]	97.0
trifluoromethyl	OCC(O)CC(F)(F)F	[OH] + [CH2]C(O)CC(F)(F)F	97.0
dimethylamino	CN(C)CC(O)CO	[CH2]C(O)CN(C)C + [OH]	97.1
methylsulfonyl	CS(=O)(=O)CC(O)CO	[CH2]C(O)CS(C)(=O)=O + [OH]	97.1
methoxycarbonyl	COC(=O)CC(O)CO	[CH2]C(O)CC(=O)OC + [OH]	97.1
acetyl	CC(=O)CC(O)CO	[CH2]C(O)CC(C)=O + [OH]	97.1
aminomethyl	NCCC(O)CO	[CH2]C(O)CCN + [OH]	97.2
2-thienyl	OCC(O)Cc1cccs1	[OH] + [CH2]C(O)Cc1cccs1	97.2
2-oxopropyl	CC(=O)CCC(O)CO	[CH2]C(O)CCC(C)=O + [OH]	97.2
acetoxy	CC(=O)OCC(O)CO	[CH2]C(O)COC(C)=O + [OH]	98.4
acetamido	CC(=O)NCC(O)CO	[CH2]C(O)CNC(C)=O + [OH]	99.2